# Bond dissociation enthalpy by substituent, computed (gas phase, 298.15 K, ±2 kJ/mol)

substituent: molecule, product, bond dissociation enthalpy (kJ/mol)
acetyl: CC(=O)Oc1cscc1C(C)=O, CC(=O)Oc1cs[c]c1C(C)=O + [H], 490
benzyl: CC(=O)Oc1cscc1Cc1ccccc1, CC(=O)Oc1cs[c]c1Cc1ccccc1 + [H], 493
ethyl: CCc1cscc1OC(C)=O, CCc1[c]scc1OC(C)=O + [H], 493
methyl: CC(=O)Oc1cscc1C, CC(=O)Oc1cs[c]c1C + [H], 493
hydroxymethyl: CC(=O)Oc1cscc1CO, CC(=O)Oc1cs[c]c1CO + [H], 494
bromo: CC(=O)Oc1cscc1Br, CC(=O)Oc1cs[c]c1Br + [H], 499
trifluoromethyl: CC(=O)Oc1cscc1C(F)(F)F, CC(=O)Oc1cs[c]c1C(F)(F)F + [H], 500
nitro: CC(=O)Oc1cscc1[N+](=O)[O-], CC(=O)Oc1cs[c]c1[N+](=O)[O-] + [H], 504